Conformers, calculated (isolated molecules, atoms numbered as in the SMILES, hydrogens last, machine-learned potential, ±0.4 kJ/mol)

CN[C@H]1CC[C@H](C(N)=O)[C@H]1OC(F)(F)F:

| conformer | shape | energy above the lowest (kJ/mol) |
| --- | --- | --- |
| 1 | C1-N2-C3-C4 78°; C5-C6-C7-N8 162°; C6-C7-N8-H26 12°; C6-C10-O11-C12 -152°; C10-O11-C12-F13 -178° | 0.00 |
| 2 | C1-N2-C3-C4 176°; C5-C6-C7-N8 145°; C6-C7-N8-H26 171°; C6-C10-O11-C12 -95°; C10-O11-C12-F13 59° | 0.51 |
| 3 | C1-N2-C3-C4 77°; C5-C6-C7-N8 100°; C6-C7-N8-H26 19°; C6-C10-O11-C12 -85°; C10-O11-C12-F13 -60° | 0.64 |
| 4 | C1-N2-C3-C4 161°; C5-C6-C7-N8 160°; C6-C7-N8-H26 168°; C6-C10-O11-C12 -148°; C10-O11-C12-F13 65° | 5.54 |
| 5 | C1-N2-C3-C4 74°; C5-C6-C7-N8 171°; C6-C7-N8-H26 11°; C6-C10-O11-C12 -160°; C10-O11-C12-F13 63° | 12.79 |

CN[C@H]1CC[C@H](C(N)=O)[C@@H]1OC(F)(F)F:

| conformer | shape | energy above the lowest (kJ/mol) |
| --- | --- | --- |
| 1 | C1-N2-C3-C4 70°; C5-C6-C7-N8 151°; C6-C7-N8-H26 171°; C6-C10-O11-C12 89°; C10-O11-C12-F13 61° | 0.00 |
| 2 | C1-N2-C3-C4 165°; C5-C6-C7-N8 148°; C6-C7-N8-H26 14°; C6-C10-O11-C12 90°; C10-O11-C12-F13 61° | 2.87 |
| 3 | C1-N2-C3-C4 69°; C5-C6-C7-N8 149°; C6-C7-N8-H26 170°; C6-C10-O11-C12 90°; C10-O11-C12-F13 -60° | 6.46 |

CN[C@H]1CC[C@@H](C(N)=O)[C@H]1OC(F)(F)F:

| conformer | shape | energy above the lowest (kJ/mol) |
| --- | --- | --- |
| 1 | C1-N2-C3-C4 74°; C5-C6-C7-N8 48°; C6-C7-N8-H26 171°; C6-C10-O11-C12 -103°; C10-O11-C12-F13 55°; hydrogen bond N8-H···N2 2.09 Å | 0.00 |
| 2 | C1-N2-C3-C4 170°; C5-C6-C7-N8 40°; C6-C7-N8-H26 169°; C6-C10-O11-C12 -122°; C10-O11-C12-F13 -66° | 8.09 |
| 3 | C1-N2-C3-C4 81°; C5-C6-C7-N8 -166°; C6-C7-N8-H26 -24°; C6-C10-O11-C12 -161°; C10-O11-C12-F13 180°; hydrogen bond N2-H···O9 2.18 Å | 11.28 |
| 4 | C1-N2-C3-C4 62°; C5-C6-C7-N8 42°; C6-C7-N8-H26 169°; C6-C10-O11-C12 -121°; C10-O11-C12-F13 175° | 12.94 |

CN[C@H]1CC[C@@H](C(N)=O)[C@@H]1OC(F)(F)F:

| conformer | shape | energy above the lowest (kJ/mol) |
| --- | --- | --- |
| 1 | C1-N2-C3-C4 173°; C5-C6-C7-N8 -138°; C6-C7-N8-H26 -1°; C6-C10-O11-C12 142°; C10-O11-C12-F13 55°; hydrogen bond N2-H···O9 2.25 Å | 0.00 |
| 2 | C1-N2-C3-C4 167°; C5-C6-C7-N8 -170°; C6-C7-N8-H26 -177°; C6-C10-O11-C12 91°; C10-O11-C12-F13 -61° | 3.39 |
| 3 | C1-N2-C3-C4 67°; C5-C6-C7-N8 -168°; C6-C7-N8-H26 -177°; C6-C10-O11-C12 88°; C10-O11-C12-F13 -66° | 4.43 |
| 4 | C1-N2-C3-C4 166°; C5-C6-C7-N8 -180°; C6-C7-N8-H26 -176°; C6-C10-O11-C12 149°; C10-O11-C12-F13 56° | 4.78 |
| 5 | C1-N2-C3-C4 82°; C5-C6-C7-N8 -51°; C6-C7-N8-H26 12°; C6-C10-O11-C12 143°; C10-O11-C12-F13 56° | 5.21 |

CN[C@H]1CC[C@](C)(C(=O)N[C@@]2(C)CO[C@H](Cl)C2)N1:

| conformer | shape | energy above the lowest (kJ/mol) |
| --- | --- | --- |
| 1 | C1-N2-C3-C4 78°; C5-C6-C8-O9 58°; C6-C8-N10-C11 -178°; C8-N10-C11-C12 -178°; hydrogen bond N10-H···N18 2.09 Å | 0.00 |
| 2 | C1-N2-C3-C4 172°; C5-C6-C8-O9 63°; C6-C8-N10-C11 176°; C8-N10-C11-C12 -64°; hydrogen bond N10-H···N18 2.07 Å | 0.83 |
| 3 | C1-N2-C3-C4 166°; C5-C6-C8-O9 48°; C6-C8-N10-C11 -178°; C8-N10-C11-C12 -177°; hydrogen bond N10-H···N18 2.10 Å | 2.10 |
| 4 | C1-N2-C3-C4 64°; C5-C6-C8-O9 46°; C6-C8-N10-C11 180°; C8-N10-C11-C12 -65°; hydrogen bond N10-H···N18 2.10 Å | 2.64 |
| 5 | C1-N2-C3-C4 177°; C5-C6-C8-O9 -91°; C6-C8-N10-C11 180°; C8-N10-C11-C12 66°; hydrogen bond N18-H···O9 2.08 Å | 9.50 |

CN[C@H]1CC[C@](C)(C(=O)N[C@@]2(C)CO[C@@H](Cl)C2)N1:

| conformer | shape | energy above the lowest (kJ/mol) |
| --- | --- | --- |
| 1 | C1-N2-C3-C4 66°; C5-C6-C8-O9 48°; C6-C8-N10-C11 -173°; C8-N10-C11-C12 -71°; hydrogen bond N10-H···N18 2.12 Å | 0.00 |
| 2 | C1-N2-C3-C4 179°; C5-C6-C8-O9 58°; C6-C8-N10-C11 -174°; C8-N10-C11-C12 -69°; hydrogen bond N10-H···N18 2.09 Å | 0.56 |
| 3 | C1-N2-C3-C4 178°; C5-C6-C8-O9 -100°; C6-C8-N10-C11 -170°; C8-N10-C11-C12 -71°; hydrogen bond N18-H···O9 2.07 Å | 4.78 |
| 4 | C1-N2-C3-C4 178°; C5-C6-C8-O9 -123°; C6-C8-N10-C11 -173°; C8-N10-C11-C12 -70°; hydrogen bond N18-H···O9 2.14 Å | 6.73 |
| 5 | C1-N2-C3-C4 179°; C5-C6-C8-O9 46°; C6-C8-N10-C11 -177°; C8-N10-C11-C12 178°; hydrogen bond N10-H···N18 2.08 Å | 9.41 |